# Enthalpies of isomers (calculated, isolated molecules, 298.15 K)

## C10H19NS (±0.01 eV)

isomer	relative enthalpy (eV)
C1CC[C@H]2CSCC[C@H]2CNC1	0.000
C1CC[C@H]2CSCC[C@@H]2CNC1	0.044

## C5H3N3O2S (±0.02 eV)

isomer	relative enthalpy (eV)
Cc1snc(C#N)c1[N+](=O)[O-]	0.000
O=CC#Cc1nnc(NO)s1	1.113